Reaction enthalpies from bond strengths (computed, gas phase, 298.15 K, bond dissociation enthalpies in kJ/mol, ±2 kJ/mol):

COC1CCSC1 + methane (C) -> COC1CCSC1C + hydrogen ([H][H])
Broken: C-H in COC1CCSC1 376, C-H in methane (C) 438
Formed: C-C in COC1CCSC1C 335, H-H in hydrogen ([H][H]) 435
ΔH = 814 - 770 = 44 kJ/mol

BrC1CCCCO1 + bromine (BrBr) -> hydrogen bromide (Br) + BrC1CCCC(Br)O1
Broken: H-C in BrC1CCCCO1 409, Br-Br in bromine (BrBr) 192
Formed: H-Br in hydrogen bromide (Br) 365, C-Br in BrC1CCCC(Br)O1 284
ΔH = 601 - 649 = -48 kJ/mol